## Conformers, calculated (isolated molecules, atoms numbered as in the SMILES, hydrogens last, machine-learned potential, ±0.4 kJ/mol)

### C=C[C@H](OC/C=C/C#N)c1ccco1

conformer	shape	energy above the lowest (kJ/mol)
1	C1-C2-C3-O4 6°; C2-C3-O4-C5 176°; C3-O4-C5-C6 -175°; O4-C5-C6-C7 0°; C2-C3-C10-C11 38°	0.0
2	C1-C2-C3-O4 -123°; C2-C3-O4-C5 167°; C3-O4-C5-C6 -83°; O4-C5-C6-C7 -6°; C2-C3-C10-C11 -125°	1.7
3	C1-C2-C3-O4 -8°; C2-C3-O4-C5 -79°; C3-O4-C5-C6 164°; O4-C5-C6-C7 -3°; C2-C3-C10-C11 16°	1.9
4	C1-C2-C3-O4 -124°; C2-C3-O4-C5 172°; C3-O4-C5-C6 -179°; O4-C5-C6-C7 0°; C2-C3-C10-C11 69°	2.8
5	C1-C2-C3-O4 140°; C2-C3-O4-C5 -64°; C3-O4-C5-C6 167°; O4-C5-C6-C7 0°; C2-C3-C10-C11 -124°	5.8

### C=C[C@H](OC/C=C\C#N)c1ccco1

conformer	shape	energy above the lowest (kJ/mol)
1	C1-C2-C3-O4 -119°; C2-C3-O4-C5 -179°; C3-O4-C5-C6 89°; O4-C5-C6-C7 -134°; C2-C3-C10-C11 -124°	0.0
2	C1-C2-C3-O4 -2°; C2-C3-O4-C5 162°; C3-O4-C5-C6 -81°; O4-C5-C6-C7 117°; C2-C3-C10-C11 -131°	1.9
3	C1-C2-C3-O4 -1°; C2-C3-O4-C5 172°; C3-O4-C5-C6 -179°; O4-C5-C6-C7 136°; C2-C3-C10-C11 -124°	5.3
4	C1-C2-C3-O4 -118°; C2-C3-O4-C5 70°; C3-O4-C5-C6 -179°; O4-C5-C6-C7 -137°; C2-C3-C10-C11 -126°	7.0
5	C1-C2-C3-O4 -11°; C2-C3-O4-C5 -78°; C3-O4-C5-C6 172°; O4-C5-C6-C7 -133°; C2-C3-C10-C11 -145°	9.9